Bond lengths and angles, computed (isolated molecules, atoms numbered as in the SMILES, hydrogens last)

**C=CCC(=O)C(=O)c1ccc(Cl)cc1**

{"bond": "C1=C2", "length_angstrom": 1.332}
{"bond": "C2-C3", "length_angstrom": 1.505}
{"bond": "C3-C4", "length_angstrom": 1.510}
{"bond": "C4=O5", "length_angstrom": 1.209}
{"bond": "C4-C6", "length_angstrom": 1.538}
{"bond": "C6=O7", "length_angstrom": 1.215}
{"bond": "C6-C8", "length_angstrom": 1.482}
{"bond": "C8:C9", "length_angstrom": 1.398}
{"bond": "C9:C10", "length_angstrom": 1.384}
{"bond": "C10:C11", "length_angstrom": 1.392}
{"bond": "C11-Cl12", "length_angstrom": 1.727}
{"bond": "C11:C13", "length_angstrom": 1.388}
{"bond": "C13:C14", "length_angstrom": 1.389}
{"bond": "C14:C8", "length_angstrom": 1.396}

{"angle": "C1-C2-C3", "value_degrees": 123.7}
{"angle": "C2-C3-C4", "value_degrees": 108.6}
{"angle": "C3-C4-O5", "value_degrees": 124.4}
{"angle": "C3-C4-C6", "value_degrees": 115.1}
{"angle": "O5-C4-C6", "value_degrees": 120.4}
{"angle": "C4-C6-O7", "value_degrees": 117.1}
{"angle": "C4-C6-C8", "value_degrees": 120.2}
{"angle": "O7-C6-C8", "value_degrees": 122.7}
{"angle": "C6-C8-C9", "value_degrees": 117.8}
{"angle": "C6-C8-C14", "value_degrees": 122.6}
{"angle": "C9-C8-C14", "value_degrees": 119.6}
{"angle": "C8-C9-C10", "value_degrees": 120.6}
{"angle": "C9-C10-C11", "value_degrees": 118.9}
{"angle": "C10-C11-Cl12", "value_degrees": 119.2}

**N#Cc1ccc(N2C=CNC=C2)cc1**

{"bond": "N1#C2", "length_angstrom": 1.159}
{"bond": "C2-C3", "length_angstrom": 1.430}
{"bond": "C3:C4", "length_angstrom": 1.396}
{"bond": "C4:C5", "length_angstrom": 1.382}
{"bond": "C5:C6", "length_angstrom": 1.407}
{"bond": "C6-N7", "length_angstrom": 1.376}
{"bond": "N7-C8", "length_angstrom": 1.414}
{"bond": "C8=C9", "length_angstrom": 1.335}
{"bond": "C9-N10", "length_angstrom": 1.404}
{"bond": "N10-C11", "length_angstrom": 1.405}
{"bond": "C11=C12", "length_angstrom": 1.335}
{"bond": "C6:C13", "length_angstrom": 1.407}
{"bond": "C13:C14", "length_angstrom": 1.382}
{"bond": "C14:C3", "length_angstrom": 1.396}
{"bond": "C12-N7", "length_angstrom": 1.414}

{"angle": "N1-C2-C3", "value_degrees": 179.9}
{"angle": "C2-C3-C4", "value_degrees": 120.6}
{"angle": "C2-C3-C14", "value_degrees": 120.6}
{"angle": "C4-C3-C14", "value_degrees": 118.8}
{"angle": "C3-C4-C5", "value_degrees": 120.8}
{"angle": "C4-C5-C6", "value_degrees": 120.7}
{"angle": "C5-C6-N7", "value_degrees": 120.9}
{"angle": "C5-C6-C13", "value_degrees": 118.1}
{"angle": "N7-C6-C13", "value_degrees": 121.0}
{"angle": "C6-N7-C8", "value_degrees": 123.0}
{"angle": "C6-N7-C12", "value_degrees": 122.9}
{"angle": "C8-N7-C12", "value_degrees": 114.1}
{"angle": "N7-C8-C9", "value_degrees": 119.5}
{"angle": "C8-C9-N10", "value_degrees": 120.2}

**COc1[nH]c(CCO)cc1S**

{"bond": "C1-O2", "length_angstrom": 1.429}
{"bond": "O2-C3", "length_angstrom": 1.350}
{"bond": "C3:N4", "length_angstrom": 1.362}
{"bond": "N4:C5", "length_angstrom": 1.377}
{"bond": "C5-C6", "length_angstrom": 1.491}
{"bond": "C6-C7", "length_angstrom": 1.516}
{"bond": "C7-O8", "length_angstrom": 1.429}
{"bond": "C5:C9", "length_angstrom": 1.370}
{"bond": "C9:C10", "length_angstrom": 1.431}
{"bond": "C10-S11", "length_angstrom": 1.752}
{"bond": "C10:C3", "length_angstrom": 1.378}

{"angle": "C1-O2-C3", "value_degrees": 114.0}
{"angle": "O2-C3-N4", "value_degrees": 118.9}
{"angle": "O2-C3-C10", "value_degrees": 132.6}
{"angle": "N4-C3-C10", "value_degrees": 108.4}
{"angle": "C3-N4-C5", "value_degrees": 109.9}
{"angle": "N4-C5-C6", "value_degrees": 121.5}
{"angle": "N4-C5-C9", "value_degrees": 107.4}
{"angle": "C6-C5-C9", "value_degrees": 131.2}
{"angle": "C5-C6-C7", "value_degrees": 113.6}
{"angle": "C6-C7-O8", "value_degrees": 107.6}
{"angle": "C5-C9-C10", "value_degrees": 107.9}
{"angle": "C9-C10-S11", "value_degrees": 127.6}
{"angle": "C9-C10-C3", "value_degrees": 106.4}
{"angle": "S11-C10-C3", "value_degrees": 125.8}

**COC(=O)N(C(=O)O)P(C)C**

{"bond": "C1-O2", "length_angstrom": 1.436}
{"bond": "O2-C3", "length_angstrom": 1.324}
{"bond": "C3=O4", "length_angstrom": 1.221}
{"bond": "C3-N5", "length_angstrom": 1.386}
{"bond": "N5-C6", "length_angstrom": 1.435}
{"bond": "C6=O7", "length_angstrom": 1.200}
{"bond": "C6-O8", "length_angstrom": 1.319}
{"bond": "N5-P9", "length_angstrom": 1.787}
{"bond": "P9-C10", "length_angstrom": 1.825}
{"bond": "P9-C11", "length_angstrom": 1.825}

{"angle": "C1-O2-C3", "value_degrees": 114.6}
{"angle": "O2-C3-O4", "value_degrees": 122.2}
{"angle": "O2-C3-N5", "value_degrees": 112.8}
{"angle": "O4-C3-N5", "value_degrees": 125.1}
{"angle": "C3-N5-C6", "value_degrees": 120.3}
{"angle": "C3-N5-P9", "value_degrees": 118.6}
{"angle": "C6-N5-P9", "value_degrees": 121.1}
{"angle": "N5-C6-O7", "value_degrees": 120.4}
{"angle": "N5-C6-O8", "value_degrees": 117.0}
{"angle": "O7-C6-O8", "value_degrees": 122.6}
{"angle": "N5-P9-C10", "value_degrees": 101.4}
{"angle": "N5-P9-C11", "value_degrees": 101.6}
{"angle": "C10-P9-C11", "value_degrees": 101.3}

**CC(=O)Nc1cnnc(O[C@H](CN)Sc2cccc(O)c2)n1**

{"bond": "C1-C2", "length_angstrom": 1.505}
{"bond": "C2=O3", "length_angstrom": 1.210}
{"bond": "C2-N4", "length_angstrom": 1.385}
{"bond": "N4-C5", "length_angstrom": 1.380}
{"bond": "C5:C6", "length_angstrom": 1.403}
{"bond": "C6:N7", "length_angstrom": 1.327}
{"bond": "N7:N8", "length_angstrom": 1.327}
{"bond": "N8:C9", "length_angstrom": 1.331}
{"bond": "C9-O10", "length_angstrom": 1.341}
{"bond": "O10-C11", "length_angstrom": 1.422}
{"bond": "C11-C12", "length_angstrom": 1.515}
{"bond": "C12-N13", "length_angstrom": 1.457}
{"bond": "C11-S14", "length_angstrom": 1.827}
{"bond": "S14-C15", "length_angstrom": 1.768}
{"bond": "C15:C16", "length_angstrom": 1.394}
{"bond": "C16:C17", "length_angstrom": 1.391}
{"bond": "C17:C18", "length_angstrom": 1.391}
{"bond": "C18:C19", "length_angstrom": 1.392}
{"bond": "C19-O20", "length_angstrom": 1.364}
{"bond": "C19:C21", "length_angstrom": 1.391}
{"bond": "C9:N22", "length_angstrom": 1.324}
{"bond": "N22:C5", "length_angstrom": 1.326}
{"bond": "C21:C15", "length_angstrom": 1.394}

{"angle": "C1-C2-O3", "value_degrees": 123.8}
{"angle": "C1-C2-N4", "value_degrees": 113.5}
{"angle": "O3-C2-N4", "value_degrees": 122.8}
{"angle": "C2-N4-C5", "value_degrees": 127.7}
{"angle": "N4-C5-C6", "value_degrees": 125.9}
{"angle": "N4-C5-N22", "value_degrees": 114.1}
{"angle": "C6-C5-N22", "value_degrees": 120.0}
{"angle": "C5-C6-N7", "value_degrees": 120.0}
{"angle": "C6-N7-N8", "value_degrees": 120.7}
{"angle": "N7-N8-C9", "value_degrees": 116.4}
{"angle": "N8-C9-O10", "value_degrees": 113.9}
{"angle": "N8-C9-N22", "value_degrees": 127.5}
{"angle": "O10-C9-N22", "value_degrees": 118.6}
{"angle": "C9-O10-C11", "value_degrees": 117.2}

**N#C/C=C/C(=O)OCc1cccs1**

{"bond": "N1#C2", "length_angstrom": 1.158}
{"bond": "C2-C3", "length_angstrom": 1.428}
{"bond": "C3=C4", "length_angstrom": 1.336}
{"bond": "C4-C5", "length_angstrom": 1.483}
{"bond": "C5=O6", "length_angstrom": 1.205}
{"bond": "C5-O7", "length_angstrom": 1.339}
{"bond": "O7-C8", "length_angstrom": 1.449}
{"bond": "C8-C9", "length_angstrom": 1.488}
{"bond": "C9:C10", "length_angstrom": 1.369}
{"bond": "C10:C11", "length_angstrom": 1.420}
{"bond": "C11:C12", "length_angstrom": 1.367}
{"bond": "C12:S13", "length_angstrom": 1.708}
{"bond": "S13:C9", "length_angstrom": 1.719}

{"angle": "N1-C2-C3", "value_degrees": 179.1}
{"angle": "C2-C3-C4", "value_degrees": 122.1}
{"angle": "C3-C4-C5", "value_degrees": 119.1}
{"angle": "C4-C5-O6", "value_degrees": 124.6}
{"angle": "C4-C5-O7", "value_degrees": 110.4}
{"angle": "O6-C5-O7", "value_degrees": 124.9}
{"angle": "C5-O7-C8", "value_degrees": 115.1}
{"angle": "O7-C8-C9", "value_degrees": 111.7}
{"angle": "C8-C9-C10", "value_degrees": 127.7}
{"angle": "C8-C9-S13", "value_degrees": 121.2}
{"angle": "C10-C9-S13", "value_degrees": 111.1}
{"angle": "C9-C10-C11", "value_degrees": 112.7}
{"angle": "C10-C11-C12", "value_degrees": 112.4}
{"angle": "C11-C12-S13", "value_degrees": 111.7}